Interaction energies (computed, gas phase, molecules kept rigid in the shapes that they have in contact, zero with the same shapes far apart, machine-learned potential, ±0.4 kJ/mol)

COCOC and O=c1cc[nH]c(=O)[nH]1, O···H

distance (Å)	energy (kJ/mol)
1.45	-18
1.65	-42
1.85	-47
2.05	-45
2.25	-39
2.55	-30
2.85	-23
3.35	-15
3.85	-10
4.85	-5
5.85	-3
7.85	-1

CS and CCl, S···Cl

distance (Å)	energy (kJ/mol)
3.47	-7
3.67	-12
3.87	-13
4.07	-13
4.27	-11
4.57	-9
4.87	-6
5.37	-4
5.87	-2
6.87	-1
7.87	0
9.87	0

C[SiH2]S and CNC, S···N

distance (Å)	energy (kJ/mol)
3.01	-13
3.21	-24
3.41	-26
3.61	-25
3.81	-22
4.11	-17
4.41	-12
4.91	-7
5.41	-5
6.41	-2
7.41	-1
9.41	0

C[C@@H](Br)CCN and Nc1ccccc1, Br···C

distance (Å)	energy (kJ/mol)
3.72	-20
3.92	-28
4.12	-30
4.32	-28
4.52	-26
4.82	-21
5.12	-16
5.62	-10
6.12	-6
7.12	-2
8.12	-1
10.12	0

ClC(Cl)Cl and NC(N)=O, Cl···H

distance (Å)	energy (kJ/mol)
2.23	-12
2.43	-27
2.63	-31
2.83	-29
3.03	-25
3.33	-19
3.63	-14
4.13	-9
4.63	-6
5.63	-3
6.63	-2
8.63	-1

N/C=C/C(=O)O and Clc1ccccc1, N···Cl

distance (Å)	energy (kJ/mol)
3.16	-12
3.36	-22
3.56	-24
3.76	-23
3.96	-20
4.26	-16
4.56	-12
5.06	-8
5.56	-5
6.56	-2
7.56	-1
9.56	0